Bond strengths of CN=Cc1cccs1, computed (gas phase, 298.15 K, ±0.02 eV)

bond	radicals formed	bond dissociation enthalpy (eV)
C-N	[CH3] + [N]=Cc1cccs1	3.348
C-H	[CH2]N=Cc1cccs1 + [H]	3.608
C-H	CN=[C]c1cccs1 + [H]	4.216
C-C	[CH]=NC + [c]1cccs1	4.831
C-H	CN=Cc1c[c]cs1 + [H]	5.011
C-H	CN=Cc1[c]ccs1 + [H]	5.016
C-H	CN=Cc1cc[c]s1 + [H]	5.087